Calculated bonds broken and formed (isolated molecules, 298.15 K, bond dissociation enthalpies in kJ/mol, from a machine-learned potential, ±2 kJ/mol):

CC(=O)C(=O)CS(C)(=O)=O + hydrogen ([H][H]) -> CC(=O)C=O + dimethyl sulfone (CS(C)(=O)=O); broken C-C in CC(=O)C(=O)CS(C)(=O)=O 354.6, H-H in hydrogen ([H][H]) 435.4; formed C-H in CC(=O)C=O 370.7, C-H in dimethyl sulfone (CS(C)(=O)=O) 437.7; ΔH 790.0 - 808.4 = -18.4 kJ/mol

CC(=O)OCC(C)CN(C)C + hydrogen ([H][H]) -> methyl acetate (COC(C)=O) + CCCN(C)C; broken C-C in CC(=O)OCC(C)CN(C)C 372.0, H-H in hydrogen ([H][H]) 435.4; formed C-H in methyl acetate (COC(C)=O) 415.7, C-H in CCCN(C)C 411.2; ΔH 807.4 - 826.9 = -19.5 kJ/mol